# Calculated conformers of C/C=N/C(=O)COC (gas phase, atoms numbered as in the SMILES, hydrogens last, machine-learned potential, ±0.4 kJ/mol)

| conformer | shape | energy above the lowest (kJ/mol) |
| --- | --- | --- |
| 1 | C2-N3-C4-O5 45°; N3-C4-C6-O7 175°; C4-C6-O7-C8 76° | 0.00 |
| 2 | C2-N3-C4-O5 -64°; N3-C4-C6-O7 -8°; C4-C6-O7-C8 84° | 3.55 |
| 3 | C2-N3-C4-O5 -59°; N3-C4-C6-O7 -40°; C4-C6-O7-C8 -71° | 4.67 |
| 4 | C2-N3-C4-O5 -70°; N3-C4-C6-O7 -40°; C4-C6-O7-C8 177° | 4.67 |
| 5 | C2-N3-C4-O5 -2°; N3-C4-C6-O7 180°; C4-C6-O7-C8 -179° | 8.97 |